**Conformers, computed (isolated molecules, atoms numbered as in the SMILES, hydrogens last, ±0.004 eV)**

C1C[C@@H]2CS[C@H](CS[C@@H]3CSC[C@@H]4CCOC[C@@H]43)C[C@H]2C1

conformer: shape, relative energy (eV)
- 1: S5-C6-C7-S8 78°; C6-C7-S8-C9 -80°; C7-S8-C9-C10 -60°, 0.000
- 2: S5-C6-C7-S8 153°; C6-C7-S8-C9 78°; C7-S8-C9-C10 170°, 0.003
- 3: S5-C6-C7-S8 74°; C6-C7-S8-C9 -174°; C7-S8-C9-C10 -151°, 0.028
- 4: S5-C6-C7-S8 52°; C6-C7-S8-C9 54°; C7-S8-C9-C10 -178°, 0.030
- 5: S5-C6-C7-S8 178°; C6-C7-S8-C9 174°; C7-S8-C9-C10 -173°, 0.145

C1C[C@@H]2CS[C@H](CS[C@@H]3CSC[C@@H]4CCOC[C@H]43)C[C@@H]2C1

- 1: S5-C6-C7-S8 167°; C6-C7-S8-C9 -79°; C7-S8-C9-C10 -82°, 0.000
- 2: S5-C6-C7-S8 176°; C6-C7-S8-C9 -62°; C7-S8-C9-C10 -66°, 0.001
- 3: S5-C6-C7-S8 171°; C6-C7-S8-C9 91°; C7-S8-C9-C10 -127°, 0.013
- 4: S5-C6-C7-S8 170°; C6-C7-S8-C9 -178°; C7-S8-C9-C10 71°, 0.047
- 5: S5-C6-C7-S8 52°; C6-C7-S8-C9 64°; C7-S8-C9-C10 42°, 0.059

C[C@@H]1C(=O)N[C@@H]1CC#N

- 1: N5-C6-C7-C8 67°, 0.000
- 2: N5-C6-C7-C8 -174°, 0.004
- 3: N5-C6-C7-C8 -39°, 0.073

C[C@@H]1C(=O)N[C@H]1CC#N

- 1: N5-C6-C7-C8 -67°, 0.000
- 2: N5-C6-C7-C8 171°, 0.006
- 3: N5-C6-C7-C8 55°, 0.043

O=C(C[C@@H]([C@H]1CCOC1)n1cnnc1)c1n[nH]c2cnnnc12

- 1: O1-C2-C3-C4 -87°; C2-C3-C4-C5 177°; C3-C4-C5-C6 -177°; C3-C4-N10-C11 92°; O1-C2-C15-N16 21°, 0.000
- 2: O1-C2-C3-C4 -18°; C2-C3-C4-C5 171°; C3-C4-C5-C6 -179°; C3-C4-N10-C11 110°; O1-C2-C15-N16 2°, 0.121
- 3: O1-C2-C3-C4 35°; C2-C3-C4-C5 66°; C3-C4-C5-C6 -82°; C3-C4-N10-C11 140°; O1-C2-C15-N16 162°, 0.121
- 4: O1-C2-C3-C4 -22°; C2-C3-C4-C5 170°; C3-C4-C5-C6 -178°; C3-C4-N10-C11 108°; O1-C2-C15-N16 175°, 0.139
- 5: O1-C2-C3-C4 32°; C2-C3-C4-C5 79°; C3-C4-C5-C6 179°; C3-C4-N10-C11 123°; O1-C2-C15-N16 17°, 0.179

C=CC/C=C(/O)CCC(C)=O

- 1: C1-C2-C3-C4 -2°; C2-C3-C4-C5 92°; C4-C5-O6-H18 170°; C4-C5-C7-C8 -104°; C5-C7-C8-C9 -77°; hydrogen bond O6-H···O11 1.86 Å, 0.000
- 2: C1-C2-C3-C4 122°; C2-C3-C4-C5 -80°; C4-C5-O6-H18 -168°; C4-C5-C7-C8 103°; C5-C7-C8-C9 76°; hydrogen bond O6-H···O11 1.86 Å, 0.008
- 3: C1-C2-C3-C4 -8°; C2-C3-C4-C5 98°; C4-C5-O6-H18 -168°; C4-C5-C7-C8 101°; C5-C7-C8-C9 75°; hydrogen bond O6-H···O11 1.88 Å, 0.017
- 4: C1-C2-C3-C4 118°; C2-C3-C4-C5 112°; C4-C5-O6-H18 -168°; C4-C5-C7-C8 103°; C5-C7-C8-C9 75°; hydrogen bond O6-H···O11 1.87 Å, 0.035
- 5: C1-C2-C3-C4 112°; C2-C3-C4-C5 115°; C4-C5-O6-H18 -2°; C4-C5-C7-C8 -110°; C5-C7-C8-C9 62°, 0.072